# Calculated conformers (gas phase, atoms numbered as in the SMILES, hydrogens last, from a machine-learned potential, ±0.1 kcal/mol)

## O=C(CO/C(=N/O)[C@H]1CCCCO1)N[C@H]1CCCCOC1

| conformer | shape | energy above the lowest (kcal/mol) |
| --- | --- | --- |
| 1 | O1-C2-C3-O4 173°; C2-C3-O4-C5 172°; C3-O4-C5-N6 2°; C5-N6-O7-H24 177°; O4-C5-C8-C9 -93°; C5 on C8 equatorial | 0.00 |
| 2 | O1-C2-C3-O4 -30°; C2-C3-O4-C5 -66°; C3-O4-C5-N6 -6°; C5-N6-O7-H24 179°; O4-C5-C8-C9 -83°; C5 on C8 equatorial | 1.43 |
| 3 | O1-C2-C3-O4 125°; C2-C3-O4-C5 176°; C3-O4-C5-N6 5°; C5-N6-O7-H24 178°; O4-C5-C8-C9 -59°; C5 on C8 equatorial | 2.06 |
| 4 | O1-C2-C3-O4 53°; C2-C3-O4-C5 68°; C3-O4-C5-N6 4°; C5-N6-O7-H24 31°; O4-C5-C8-C9 7°; C5 on C8 equatorial; hydrogen bond O7-H···O13 1.83 Å | 2.57 |
| 5 | O1-C2-C3-O4 45°; C2-C3-O4-C5 -174°; C3-O4-C5-N6 1°; C5-N6-O7-H24 178°; O4-C5-C8-C9 -59°; C5 on C8 equatorial | 3.63 |

## O=C(CO/C(=N/O)[C@H]1CCCCO1)N[C@@H]1CCCCOC1

| conformer | shape | energy above the lowest (kcal/mol) |
| --- | --- | --- |
| 1 | O1-C2-C3-O4 167°; C2-C3-O4-C5 -77°; C3-O4-C5-N6 3°; C5-N6-O7-H24 175°; O4-C5-C8-C9 -95° | 0.00 |
| 2 | O1-C2-C3-O4 167°; C2-C3-O4-C5 -73°; C3-O4-C5-N6 -9°; C5-N6-O7-H24 -177°; O4-C5-C8-C9 162°; C5 on C8 equatorial | 0.19 |
| 3 | O1-C2-C3-O4 171°; C2-C3-O4-C5 175°; C3-O4-C5-N6 3°; C5-N6-O7-H24 176°; O4-C5-C8-C9 -94° | 0.48 |
| 4 | O1-C2-C3-O4 -161°; C2-C3-O4-C5 -147°; C3-O4-C5-N6 -13°; C5-N6-O7-H24 -179°; O4-C5-C8-C9 174°; C5 on C8 equatorial | 2.84 |
| 5 | O1-C2-C3-O4 -167°; C2-C3-O4-C5 78°; C3-O4-C5-N6 -1°; C5-N6-O7-H24 -179°; O4-C5-C8-C9 112°; C5 on C8 equatorial | 3.60 |